Electron affinities of radicals (calculated, gas phase, 298.15 K, ±2 kJ/mol)

radical: anion, electron affinity (kJ/mol)
[O]P(=O)(O)OCc1ccc(C(F)(F)F)cc1: O=P([O-])(O)OCc1ccc(C(F)(F)F)cc1, 453.7
[O]P(=O)(O)OCc1ccc(Cl)cc1: O=P([O-])(O)OCc1ccc(Cl)cc1, 443.7
[O]P(=O)(O)OCc1ccccc1: O=P([O-])(O)OCc1ccccc1, 431.1
[O]P(=O)(O)OCc1cccs1: O=P([O-])(O)OCc1cccs1, 430.7
[O]P(=O)(O)OC[N+](=O)[O-]: O=[N+]([O-])COP(=O)([O-])O, 478.5
[O]P(=O)(O)OCc1ccc([N+](=O)[O-])cc1: O=[N+]([O-])c1ccc(COP(=O)([O-])O)cc1, 463.6
[C]#CCCOP(=O)(O)OC: [C-]#CCCOP(=O)(O)OC, 376.9
C#CCCOP([O])(=O)OC: C#CCCOP(=O)([O-])OC, 428.6
C=CCCOP([O])(=O)OC: C=CCCOP(=O)([O-])OC, 416.1